## Vibrations (calculated, gas phase, harmonic)

### CC(=O)OCO/C=C/N(C)C, C7H13NO3

Vibrational wavenumbers, cm⁻¹: 21, 40, 58, 78, 107, 133, 160, 221, 253, 267, 300, 347, 371, 397, 434, 502, 552, 587, 617, 658, 793, 869, 884, 937, 989, 1042, 1050, 1072, 1081, 1110, 1128, 1162, 1180, 1204, 1249, 1279, 1331, 1341, 1361, 1376, 1406, 1446, 1448, 1473, 1480, 1487, 1492, 1500, 1513, 1516, 1527, 1728, 1807, 2965, 2969, 3067, 3080, 3082, 3084, 3129, 3132, 3143, 3174, 3183, 3184, 3196
Zero-point energy: 531 kJ/mol
Entropy at 298.15 K (vibrations below 60 cm^-1 counted as 60): 471.9 J/(mol K)
Rotational constants (GHz): 1.591, 0.611, 0.534

### CC(=O)OCO/C=C\N(C)C, C7H13NO3

Vibrational wavenumbers, cm⁻¹: 27, 32, 49, 69, 94, 123, 165, 215, 231, 265, 279, 341, 356, 422, 435, 508, 582, 610, 689, 725, 773, 842, 851, 898, 989, 1004, 1052, 1072, 1082, 1093, 1125, 1150, 1176, 1196, 1253, 1267, 1299, 1347, 1381, 1406, 1427, 1448, 1453, 1480, 1482, 1487, 1493, 1500, 1508, 1514, 1527, 1736, 1815, 2963, 2968, 3064, 3070, 3085, 3096, 3132, 3140, 3167, 3168, 3182, 3184, 3194
Zero-point energy: 531 kJ/mol
Entropy at 298.15 K (vibrations below 60 cm^-1 counted as 60): 474.2 J/(mol K)
Rotational constants (GHz): 1.669, 0.670, 0.571

### CC(=O)OCO/C=C/P(C)C, C7H13O3P

Vibrational wavenumbers, cm⁻¹: 33, 38, 52, 81, 86, 114, 133, 200, 202, 227, 252, 260, 324, 335, 373, 400, 508, 579, 612, 686, 695, 722, 806, 834, 844, 856, 890, 936, 968, 982, 998, 1005, 1062, 1073, 1158, 1207, 1247, 1273, 1314, 1329, 1346, 1367, 1408, 1452, 1466, 1468, 1477, 1480, 1482, 1487, 1506, 1658, 1825, 3024, 3026, 3067, 3090, 3111, 3111, 3129, 3130, 3143, 3149, 3179, 3184, 3203
Zero-point energy: 512 kJ/mol
Entropy at 298.15 K (vibrations below 60 cm^-1 counted as 60): 495.5 J/(mol K)
Rotational constants (GHz): 1.814, 0.408, 0.365